# Calculated geometry (gas phase, Å, at the energy minimum)

## COC(=O)n1nnc(NO)n1, C3H5N5O3

Rotational constants (GHz): 3.374, 0.600, 0.515

16
COC(=O)n1nnc(NO)n1
C -3.00 1.50 1.17
O -2.09 0.85 0.26
C -0.90 0.63 0.79
O -0.51 0.90 1.88
N -0.06 -0.00 -0.18
N -0.45 -0.34 -1.41
N 0.57 -0.89 -1.97
C 1.57 -0.86 -1.04
N 2.85 -1.30 -1.36
O 3.49 -1.88 -0.24
N 1.21 -0.31 0.09
H -3.92 1.61 0.60
H -2.60 2.46 1.46
H -3.15 0.88 2.05
H 2.81 -2.00 -2.08
H 4.18 -1.24 -0.02

## OB(O)[C@@H]1CC[C@@H]2CCO[C@@H]21, C7H13BO3

Rotational constants (GHz): 1.939, 0.883, 0.674

24
OB(O)[C@@H]1CC[C@@H]2CCO[C@@H]21
O -1.03 1.41 2.38
B -1.70 0.42 1.73
O -2.80 -0.13 2.33
C -1.25 -0.18 0.34
C -0.43 -1.48 0.46
C 0.08 -1.69 -0.96
C 0.48 -0.28 -1.43
C 1.93 0.10 -1.09
C 1.79 1.50 -0.52
O 0.58 1.44 0.23
C -0.37 0.69 -0.56
H -0.28 1.70 1.86
H -2.96 0.27 3.18
H -2.15 -0.42 -0.23
H 0.40 -1.34 1.15
H -1.03 -2.31 0.83
H -0.73 -2.08 -1.58
H 0.91 -2.40 -1.03
H 0.29 -0.13 -2.49
H 2.59 0.06 -1.96
H 2.33 -0.57 -0.33
H 2.58 1.79 0.17
H 1.70 2.25 -1.31
H -0.95 1.39 -1.16

## OB(O)[C@@H]1CC[C@H]2CCO[C@@H]21, C7H13BO3

Rotational constants (GHz): 1.705, 0.974, 0.710

24
OB(O)[C@@H]1CC[C@H]2CCO[C@@H]21
O -0.29 2.53 2.21
B -0.19 2.04 0.93
O 0.65 2.65 0.06
C -1.08 0.79 0.54
C -1.12 -0.35 1.63
C -0.29 -1.55 1.08
C 0.48 -0.91 -0.06
C 1.04 -1.55 -1.31
C 1.00 -0.34 -2.29
O 0.11 0.66 -1.72
C -0.56 0.00 -0.65
H 0.27 3.30 2.32
H 0.64 2.18 -0.79
H -2.09 1.16 0.36
H -0.70 0.02 2.57
H -2.15 -0.65 1.84
H 0.33 -2.00 1.84
H -0.96 -2.33 0.69
H 1.25 -0.25 0.37
H 2.04 -1.95 -1.22
H 0.37 -2.34 -1.66
H 1.98 0.13 -2.39
H 0.64 -0.62 -3.27
H -1.37 -0.61 -1.07